# Calculated isomers (gas phase, 298.15 K)

## C7H14FN (±0.8 kJ/mol)

| isomer | ΔH relative to the lowest isomer listed (kJ/mol) |
| --- | --- |
| CN[C@H]1CCCC[C@@H]1F | 0.0 |
| CN[C@H]1CCCC[C@H]1F | 3.0 |

## C19H30O (±4 kJ/mol)

| isomer | ΔH relative to the lowest isomer listed (kJ/mol) |
| --- | --- |
| CC[C@H]1CC[C@@H]([C@H](O)c2ccccc2)[C@H](C(C)(C)C)C1 | 0.0 |
| C#C[C@H]1CC[C@H](C(C)(C)C)[C@H]2[C@@H]3CCCC[C@@H]3CO[C@H]21 | 170.4 |

## C8H15FO3 (±0.9 kJ/mol)

| isomer | ΔH relative to the lowest isomer listed (kJ/mol) |
| --- | --- |
| OCC(CO)[C@H]1COCC[C@@H]1F | 0.0 |
| OCC(CO)[C@H]1COCC[C@H]1F | 9.0 |

## C8H11F4N5O2 (±1.2 kJ/mol)

| isomer | ΔH relative to the lowest isomer listed (kJ/mol) |
| --- | --- |
| NC[C@]1(Cc2ncn[nH]2)N[C@H](F)[C@@H](OC(F)(F)F)O1 | 0.0 |
| NC[C@]1(Cc2ncn[nH]2)N[C@@H](F)[C@H](OC(F)(F)F)O1 | 0.6 |
| NC[C@]1(Cc2ncn[nH]2)N[C@@H](F)[C@@H](OC(F)(F)F)O1 | 15.5 |
| NC[C@]1(Cc2ncn[nH]2)N[C@H](F)[C@H](OC(F)(F)F)O1 | 22.3 |